Computed positions (Å) and forces (eV/Å, ±0.009), distorted molecules. Atoms in the order of the SMILES, hydrogens last

COC(=O)[C@H]1CC[C@@H]1c1cccs1:

Energy above the relaxed shape: 7.943 eV

25
positions, forces
C 0.338 -2.380 3.197 -7.665 4.869 -0.942
O 0.128 -2.157 1.740 -1.147 0.927 1.313
C -0.782 -1.167 1.527 5.307 -2.744 -9.736
O -1.404 -0.456 2.128 -4.482 3.955 7.531
C -0.817 -0.726 -0.039 4.089 -7.830 0.694
C -2.132 -0.804 -0.727 -5.093 -8.464 2.023
C -1.890 0.227 -1.554 5.590 4.159 -4.990
C -0.701 0.620 -0.489 -0.298 3.434 -3.517
C 0.506 1.224 -1.136 2.184 2.339 3.549
C 1.278 2.411 -0.480 -8.071 -3.026 2.684
C 2.450 2.451 -0.919 13.185 2.603 -6.304
C 2.892 1.637 -2.100 -4.618 -0.988 4.228
S 1.617 0.371 -2.067 0.788 1.076 -1.821
H -0.806 -2.526 3.590 2.820 -0.640 -0.516
H 0.432 -1.341 3.583 1.572 -1.141 0.364
H 0.912 -3.177 3.157 3.130 -3.218 1.118
H 0.202 -1.523 -0.606 -3.245 2.380 1.241
H -2.935 -0.517 -0.038 0.057 -0.588 0.350
H -2.534 -1.875 -1.378 1.123 2.717 2.388
H -2.456 1.042 -1.860 -1.801 1.035 -0.102
H -1.379 -0.150 -2.487 -0.207 0.606 0.763
H -1.218 1.325 0.124 0.122 0.599 0.918
H 0.986 2.887 0.493 -0.268 -0.400 -1.436
H 3.512 3.207 -0.758 -3.812 -1.630 0.405
H 3.726 1.614 -2.745 0.741 -0.027 -0.203

Nc1ccc([C@H]2C(=O)OC[C@@H]2Cl)cc1:

Energy above the relaxed shape: 1.726 eV

24
positions, forces
N -1.362 -4.026 0.108 -4.089 0.897 -1.173
C -0.868 -2.744 -0.099 -1.976 1.237 -0.607
C -1.718 -1.669 -0.329 -0.696 3.121 0.792
C -1.150 -0.252 -0.332 0.493 -7.766 0.051
C 0.188 -0.101 -0.266 1.343 -0.823 0.777
C 0.748 1.266 -0.278 -0.052 -0.106 0.636
C 0.009 2.274 -1.152 2.048 -1.459 2.982
O -0.532 2.038 -2.144 -1.865 -0.067 -3.353
O 0.070 3.435 -0.539 -0.823 2.839 -0.475
C 0.823 3.432 0.661 1.523 0.397 -0.980
C 0.749 2.004 1.033 -0.077 -0.516 2.231
Cl 2.049 1.618 2.209 0.045 -0.197 -0.318
C 1.056 -1.256 -0.051 -4.117 1.883 -1.299
C 0.476 -2.479 -0.068 3.038 -3.134 1.242
H -0.737 -4.702 -0.223 0.726 -1.315 -0.604
H -2.358 -4.079 -0.407 3.169 -0.317 1.636
H -2.877 -1.736 -0.319 2.217 -0.176 -0.131
H -1.847 0.440 -0.387 -2.750 3.569 -0.472
H 1.750 1.182 -0.615 1.170 0.301 -0.461
H 1.881 3.727 0.443 -0.809 -0.143 0.096
H 0.405 4.135 1.361 -0.266 0.071 0.157
H -0.154 1.866 1.642 0.008 -0.386 -0.550
H 2.061 -1.124 -0.025 2.816 0.289 0.215
H 1.151 -3.418 0.108 -1.078 1.800 -0.395

C#CN1C(=O)CC(=O)NC1=O:

Energy above the relaxed shape: 1.061 eV

15
positions, forces
C -2.323 -1.181 2.246 6.148 2.973 -5.438
C -1.392 -0.747 1.444 -7.154 -3.156 5.337
N -0.619 -0.272 0.482 3.479 1.020 1.546
C 0.758 -0.040 0.945 -1.530 -0.786 -3.545
O 1.107 -0.393 1.991 0.608 -0.661 3.647
C 1.705 0.400 -0.080 -1.443 3.435 -1.301
C 1.149 0.694 -1.501 2.007 0.650 -0.221
O 1.888 1.140 -2.379 -1.159 -0.692 1.154
N -0.169 0.429 -1.723 1.201 0.195 1.306
C -1.081 0.032 -0.759 0.901 -0.321 -1.048
O -2.198 -0.167 -1.044 -3.238 -0.135 -0.913
H -2.978 -1.587 2.938 -0.679 -0.442 0.804
H 2.108 1.371 0.314 -0.022 -0.833 -0.585
H 2.478 -0.278 -0.187 1.574 -1.324 -0.010
H -0.494 0.672 -2.626 -0.693 0.076 -0.731

CO/C(CN)=N/CCCl:

Energy above the relaxed shape: 5.343 eV

20
positions, forces
C 2.075 1.927 0.410 -6.493 1.715 3.658
O 0.530 1.935 0.155 0.357 -1.299 0.401
C -0.029 0.637 -0.226 -7.495 10.723 0.112
C -1.572 0.848 -0.551 0.511 -0.241 2.931
N -2.133 1.245 0.985 -4.755 -2.773 -6.170
N 0.704 -0.215 -0.397 6.827 -12.551 -2.488
C 0.185 -1.756 -0.952 0.879 5.451 -1.986
C 0.179 -2.634 0.180 6.364 7.710 4.323
Cl -0.807 -2.174 1.524 -0.408 0.086 0.334
H 2.183 2.945 0.669 0.634 0.682 0.593
H 2.274 1.167 1.080 0.538 -1.004 1.810
H 2.403 1.684 -0.438 3.208 -1.587 -6.712
H -2.076 -0.105 -0.918 0.662 1.559 0.466
H -1.659 1.734 -1.228 -0.246 -0.933 0.734
H -1.458 1.837 1.096 4.791 4.244 2.240
H -2.060 0.412 1.475 0.636 -1.552 1.269
H 1.021 -1.934 -1.780 -2.172 -0.053 1.863
H -0.867 -1.600 -1.335 1.360 -0.267 -0.096
H 1.306 -2.813 0.492 -2.014 0.985 0.103
H 0.025 -3.467 -0.106 -3.184 -10.892 -3.385

C=C(C)C/C=C/C(=O)O:

Energy above the relaxed shape: 0.289 eV

19
positions, forces
C -1.309 1.362 2.238 -0.144 0.077 -0.167
C -1.197 0.584 1.161 0.868 -0.753 0.464
C -1.956 0.702 -0.084 -2.959 3.847 0.598
C -0.213 -0.561 1.119 0.261 -0.082 0.292
C 0.892 -0.300 0.144 -0.030 -0.027 0.014
C 1.125 -1.029 -0.950 0.018 0.009 0.010
C 2.236 -0.676 -1.855 -0.021 -0.036 -0.024
O 2.999 0.246 -1.719 0.017 0.023 0.005
O 2.309 -1.530 -2.900 -0.016 0.009 0.025
H -2.009 2.186 2.262 -0.004 -0.003 -0.015
H -0.706 1.194 3.119 0.009 -0.027 -0.024
H -2.624 -0.101 -0.280 -0.240 -1.017 -0.178
H -1.387 0.948 -0.945 0.764 -0.161 -0.722
H -2.690 1.639 0.033 1.413 -1.840 -0.282
H 0.215 -0.700 2.113 0.050 -0.045 0.006
H -0.730 -1.484 0.843 -0.008 0.015 0.005
H 1.532 0.554 0.333 0.008 0.008 0.003
H 0.526 -1.891 -1.209 0.000 0.003 0.003
H 3.052 -1.229 -3.437 0.015 0.001 -0.010

CO[C@H]1CCC=C[C@H]1C(F)(F)F:

Energy above the relaxed shape: 0.280 eV

23
positions, forces
C 2.458 -0.024 0.848 0.288 1.777 0.553
O 1.283 -0.447 0.260 -0.658 -0.024 -0.237
C 0.160 0.278 0.718 -1.282 -0.857 -1.787
C -0.016 1.617 -0.009 1.490 -0.140 0.785
C -0.013 1.439 -1.508 0.619 -0.634 -0.245
C -0.949 0.321 -1.906 0.456 1.561 -2.402
C -1.422 -0.572 -1.082 -1.037 -1.372 0.799
C -1.095 -0.582 0.381 0.713 -0.505 -0.027
C -1.021 -2.022 0.907 1.314 1.353 -0.795
F -0.224 -2.801 0.148 -0.380 0.075 0.675
F -2.216 -2.562 0.930 -0.957 -0.682 -0.093
F -0.575 -2.000 2.165 0.329 -0.445 0.206
H 2.728 1.032 0.609 -0.342 -0.448 -0.011
H 3.268 -0.607 0.501 0.643 -0.864 -0.294
H 2.374 -0.073 1.930 0.172 -0.174 0.315
H 0.161 0.408 1.772 0.403 0.172 1.094
H 0.790 2.292 0.331 -0.271 -0.152 -0.300
H -0.927 2.043 0.354 -0.752 0.355 0.052
H -0.261 2.373 -1.989 -0.389 0.251 -0.215
H 1.015 1.216 -1.884 -0.633 -0.050 0.383
H -1.254 0.284 -2.982 0.340 -0.017 1.051
H -2.120 -1.337 -1.454 0.387 0.355 0.258
H -1.925 -0.196 0.948 -0.453 0.464 0.236

C[C@H](C#N)C[C@@H]1CO1:

Energy above the relaxed shape: 0.349 eV

17
positions, forces
C -2.335 0.417 0.181 0.568 -1.726 -1.031
C -0.911 0.300 -0.481 -0.870 1.772 1.328
C -0.992 -0.343 -1.754 0.090 -0.765 -0.922
N -1.008 -0.954 -2.737 -0.067 0.135 0.014
C 0.095 -0.378 0.442 0.514 2.564 0.446
C 1.490 -0.312 -0.065 -0.711 1.026 -1.255
C 2.635 -0.062 0.730 0.004 0.899 2.925
O 2.103 1.044 -0.001 -0.289 -0.999 -0.071
H -3.037 0.886 -0.512 0.088 -0.145 0.197
H -2.276 0.963 1.087 0.143 0.687 0.752
H -2.674 -0.609 0.446 -0.022 0.679 -0.309
H -0.590 1.348 -0.627 0.127 -0.476 -0.148
H -0.184 -1.347 0.609 -0.738 -2.716 0.347
H 0.052 0.136 1.412 0.022 -0.049 -0.207
H 1.634 -0.729 -1.042 0.138 -0.349 -0.333
H 2.485 0.053 1.848 0.254 -0.288 -1.357
H 3.599 -0.405 0.456 0.750 -0.247 -0.377

CS/C=C/[C@H](O)CO:

Energy above the relaxed shape: 4.256 eV

18
positions, forces
C 0.557 2.338 2.723 -2.700 -0.327 2.254
S -0.950 1.838 1.743 2.803 -2.255 -0.925
C 0.008 0.352 0.757 -4.761 1.370 0.606
C -0.795 -0.643 0.217 10.088 5.297 0.650
C -0.069 -1.513 -0.615 3.582 -1.531 -4.649
O 1.452 -1.289 -0.770 -3.164 -10.029 15.345
C -0.514 -1.426 -2.110 -4.438 -2.116 0.858
O -0.182 -0.261 -2.763 -1.207 2.844 1.395
H 0.879 1.533 3.421 -0.864 0.515 -0.078
H 1.404 2.416 2.130 1.261 1.159 -1.490
H 0.168 3.255 3.300 1.272 -1.273 -0.955
H 1.004 0.599 0.487 0.671 -0.089 0.026
H -1.678 -0.691 0.505 -7.915 -0.985 2.091
H -0.163 -2.490 -0.250 0.018 -1.702 0.086
H 1.477 -0.838 -1.412 0.914 10.071 -14.308
H -1.728 -1.731 -1.996 2.343 1.489 -0.521
H -0.280 -2.170 -2.858 1.043 -0.755 0.713
H -0.613 0.520 -2.274 1.055 -1.681 -1.099